## Computed reaction enthalpies from bond strengths (gas phase, 298.15 K, bond dissociation enthalpies in kJ/mol, ±2 kJ/mol)

N#CCC(N)C[N+](=O)[O-] + OO → O=[N+]([O-])CO + N#CCC(N)O: ΔH -243 kJ/mol
  broken: C-C in N#CCC(N)C[N+](=O)[O-] 346, O-O in OO 210
  formed: C-O in O=[N+]([O-])CO 404, C-O in N#CCC(N)O 395